**Deprotonation enthalpies, calculated (gas phase, 298.15 K, from a machine-learned potential, ±2 kJ/mol)**

CCC(CN)Cc1ccc(F)cc1:

ion formed: atom, deprotonation enthalpy (kJ/mol)
- CCC(C[NH-])Cc1ccc(F)cc1: N, 1616.3

NCSC(=O)Cc1ccncc1:

- NCSC(=O)[CH-]c1ccncc1: C, 1400.0

CC(C)N1CC(S(C)(=O)=O)CC1=O:

- CC(C)N1CC(S(C)(=O)=O)[CH-]C1=O: C, 1482.2
- [CH2-]S(=O)(=O)C1CC(=O)N(C(C)C)C1: C, 1499.9
- CC(C)N1C[C-](S(C)(=O)=O)CC1=O: C, 1505.5